## Calculated reaction enthalpies from bond strengths (isolated molecules, 298.15 K, bond dissociation enthalpies in kJ/mol, ±2 kJ/mol)

Cn1nnc(NN)n1 + Br (hydrogen bromide) -> NBr + Cn1nnc(N)n1
Broken: N-N in Cn1nnc(NN)n1 246, Br-H in Br (hydrogen bromide) 365
Formed: N-Br in NBr 218, N-H in Cn1nnc(N)n1 404
ΔH = 611 - 622 = -11 kJ/mol